Computed heats of reaction (isolated molecules, 298.15 K, machine-learned potential, ±4 kJ/mol)

{"reaction": "c1cc(CCCC2CCCCS2)ccn1 + OO (hydrogen peroxide) → O=S1CCCCC1CCCc1ccncc1 + O (water)", "type": "oxidation of the sulfur atom with hydrogen peroxide", "delta_h_kj_per_mol": -221}